**Conformers (computed, gas phase, atoms numbered as in the SMILES, hydrogens last, ±0.4 kJ/mol)**

NCc1ocnc1C(=O)CS(=O)(=O)[C@H]1N[C@H]2[C@H](Cl)CC[C@@H]2N1:

| conformer | shape | relative energy (kJ/mol) |
| --- | --- | --- |
| 1 | H23-N1-C2-C3 178°; N1-C2-C3-O4 91°; N6-C7-C8-O9 163°; C7-C8-C10-S11 -87°; C8-C10-S11-O12 -172° | 0.00 |
| 2 | H23-N1-C2-C3 173°; N1-C2-C3-O4 58°; N6-C7-C8-O9 -179°; C7-C8-C10-S11 109°; C8-C10-S11-O12 -51° | 4.40 |
| 3 | H23-N1-C2-C3 67°; N1-C2-C3-O4 -50°; N6-C7-C8-O9 -174°; C7-C8-C10-S11 103°; C8-C10-S11-O12 177° | 5.23 |
| 4 | H23-N1-C2-C3 -62°; N1-C2-C3-O4 -76°; N6-C7-C8-O9 -175°; C7-C8-C10-S11 82°; C8-C10-S11-O12 112° | 8.33 |
| 5 | H23-N1-C2-C3 70°; N1-C2-C3-O4 108°; N6-C7-C8-O9 -177°; C7-C8-C10-S11 -106°; C8-C10-S11-O12 -52° | 21.60 |

NCc1ocnc1C(=O)CS(=O)(=O)[C@H]1N[C@@H]2[C@H](Cl)CC[C@@H]2N1:

| conformer | shape | relative energy (kJ/mol) |
| --- | --- | --- |
| 1 | H23-N1-C2-C3 174°; N1-C2-C3-O4 -107°; N6-C7-C8-O9 178°; C7-C8-C10-S11 115°; C8-C10-S11-O12 -42° | 0.00 |
| 2 | H23-N1-C2-C3 176°; N1-C2-C3-O4 103°; N6-C7-C8-O9 163°; C7-C8-C10-S11 -78°; C8-C10-S11-O12 60°; hydrogen bond N1-H···N15 2.27 Å | 4.33 |
| 3 | H23-N1-C2-C3 -62°; N1-C2-C3-O4 -111°; N6-C7-C8-O9 172°; C7-C8-C10-S11 -100°; C8-C10-S11-O12 160°; hydrogen bond N15-H···O9 2.08 Å | 13.69 |
| 4 | H23-N1-C2-C3 57°; N1-C2-C3-O4 -112°; N6-C7-C8-O9 170°; C7-C8-C10-S11 -96°; C8-C10-S11-O12 172° | 20.95 |
| 5 | H23-N1-C2-C3 60°; N1-C2-C3-O4 -107°; N6-C7-C8-O9 -3°; C7-C8-C10-S11 -157°; C8-C10-S11-O12 -75° | 25.97 |

CS(=O)(=O)c1ccc2cc(OC(F)(F)F)ccc2c1N:

| conformer | shape | relative energy (kJ/mol) |
| --- | --- | --- |
| 1 | C1-S2-C5-C6 103°; C9-C10-O11-C12 -3°; C10-O11-C12-F13 -59°; C18-C19-N20-H29 23°; hydrogen bond N20-H···O3 1.97 Å | 0.00 |
| 2 | C1-S2-C5-C6 102°; C9-C10-O11-C12 -92°; C10-O11-C12-F13 62°; C18-C19-N20-H29 157°; hydrogen bond N20-H···O3 1.97 Å | 0.80 |
| 3 | C1-S2-C5-C6 -103°; C9-C10-O11-C12 -94°; C10-O11-C12-F13 -179°; C18-C19-N20-H29 -157°; hydrogen bond N20-H···O4 1.98 Å | 0.83 |
| 4 | C1-S2-C5-C6 103°; C9-C10-O11-C12 172°; C10-O11-C12-F13 66°; C18-C19-N20-H29 23°; hydrogen bond N20-H···O3 1.98 Å | 2.67 |
| 5 | C1-S2-C5-C6 103°; C9-C10-O11-C12 -159°; C10-O11-C12-F13 170°; C18-C19-N20-H29 157°; hydrogen bond N20-H···O3 1.98 Å | 2.80 |

CC(C)(C)c1cncc(Cc2cccnn2)c1:

| conformer | shape | relative energy (kJ/mol) |
| --- | --- | --- |
| 1 | C1-C2-C5-C6 2°; C8-C9-C10-C11 -120°; C9-C10-C11-C12 84° | 0.00 |
| 2 | C1-C2-C5-C6 0°; C8-C9-C10-C11 -117°; C9-C10-C11-C12 82° | 0.01 |
| 3 | C1-C2-C5-C6 -118°; C8-C9-C10-C11 -117°; C9-C10-C11-C12 88° | 0.01 |
| 4 | C1-C2-C5-C6 58°; C8-C9-C10-C11 118°; C9-C10-C11-C12 -81° | 0.29 |
| 5 | C1-C2-C5-C6 0°; C8-C9-C10-C11 64°; C9-C10-C11-C12 65° | 5.10 |

N[C@H]1CS[C@H](C(=O)O)C1:

| conformer | shape | relative energy (kJ/mol) |
| --- | --- | --- |
| 1 | H10-N1-C2-C3 69°; S4-C5-C6-O7 -100°; C5-C6-O8-H16 -177° | 0.00 |
| 2 | H10-N1-C2-C3 172°; S4-C5-C6-O7 -104°; C5-C6-O8-H16 -177° | 0.49 |
| 3 | H10-N1-C2-C3 -173°; S4-C5-C6-O7 -99°; C5-C6-O8-H16 -176° | 0.98 |
| 4 | H10-N1-C2-C3 179°; S4-C5-C6-O7 -108°; C5-C6-O8-H16 -178° | 3.16 |
| 5 | H10-N1-C2-C3 64°; S4-C5-C6-O7 90°; C5-C6-O8-H16 177° | 7.19 |

C#CC/C=C(/[SiH3])C1CC1:

| conformer | shape | relative energy (kJ/mol) |
| --- | --- | --- |
| 1 | C2-C3-C4-C5 -113°; C4-C5-C7-C8 53° | 0.00 |
| 2 | C2-C3-C4-C5 129°; C4-C5-C7-C8 123° | 0.41 |
| 3 | C2-C3-C4-C5 -129°; C4-C5-C7-C8 -128° | 1.68 |
| 4 | C2-C3-C4-C5 -111°; C4-C5-C7-C8 -40° | 12.60 |